## Vibrations (calculated, gas phase, harmonic)

### C[C@@H](c1ccnc2[nH]cnc12)[C@@H]1CCCC[C@@H]2SCNC[C@@H]2C1, C18H26N4S

Vibrational wavenumbers, cm⁻¹: 17, 35, 42, 71, 99, 114, 135, 156, 169, 200, 225, 234, 246, 260, 269, 273, 291, 304, 324, 337, 351, 365, 406, 432, 469, 484, 500, 507, 522, 539, 567, 592, 650, 659, 663, 669, 691, 717, 727, 758, 801, 812, 813, 843, 851, 862, 864, 880, 886, 901, 906, 934, 943, 967, 974, 992, 1004, 1014, 1039, 1040, 1060, 1077, 1088, 1095, 1109, 1118, 1136, 1140, 1147, 1157, 1176, 1178, 1207, 1218, 1220, 1239, 1269, 1274, 1283, 1289, 1300, 1304, 1311, 1318, 1320, 1331, 1333, 1350, 1361, 1369, 1378, 1381, 1388, 1393, 1397, 1405, 1409, 1412, 1417, 1429, 1431, 1471, 1484, 1488, 1489, 1496, 1499, 1507, 1515, 1517, 1520, 1525, 1543, 1635, 1646, 3009, 3016, 3018, 3019, 3020, 3025, 3030, 3034, 3041, 3042, 3049, 3051, 3057, 3066, 3071, 3078, 3078, 3086, 3115, 3122, 3124, 3179, 3205, 3251, 3512, 3674
Zero-point energy: 268.6 kcal/mol
Entropy at 298.15 K (vibrations below 60 cm^-1 counted as 60): 602.3 J/(mol K)
Rotational constants (GHz): 0.381, 0.158, 0.138

### C[C@@H](c1ccnc2[nH]cnc12)[C@H]1CCCC[C@@H]2SCNC[C@@H]2C1, C18H26N4S

Vibrational wavenumbers, cm⁻¹: 11, 28, 33, 67, 89, 125, 144, 155, 166, 201, 222, 223, 232, 250, 263, 271, 289, 317, 326, 353, 366, 390, 398, 417, 450, 478, 491, 508, 524, 547, 569, 576, 652, 655, 659, 667, 684, 694, 721, 785, 799, 810, 817, 838, 850, 856, 868, 880, 888, 911, 923, 933, 939, 973, 974, 981, 1009, 1026, 1028, 1041, 1060, 1081, 1093, 1103, 1109, 1117, 1127, 1141, 1146, 1154, 1166, 1178, 1209, 1218, 1225, 1247, 1268, 1279, 1281, 1283, 1299, 1305, 1307, 1310, 1313, 1332, 1350, 1357, 1364, 1371, 1377, 1379, 1381, 1389, 1395, 1399, 1405, 1413, 1421, 1425, 1432, 1470, 1482, 1488, 1489, 1493, 1500, 1502, 1504, 1512, 1519, 1528, 1541, 1644, 1648, 2991, 2997, 3009, 3016, 3024, 3028, 3032, 3034, 3038, 3044, 3047, 3052, 3060, 3070, 3075, 3083, 3085, 3088, 3112, 3122, 3125, 3176, 3193, 3251, 3532, 3674
Zero-point energy: 268.5 kcal/mol
Entropy at 298.15 K (vibrations below 60 cm^-1 counted as 60): 602.9 J/(mol K)
Rotational constants (GHz): 0.348, 0.182, 0.150

### C[C@@](c1ccnc2oncc12)([C@@H]1CNCC[C@@H]1C(=O)O)[N+](=O)[O-], C14H16N4O5

Vibrational wavenumbers, cm⁻¹: 12, 23, 31, 52, 58, 107, 126, 138, 162, 193, 206, 235, 258, 266, 281, 285, 310, 319, 342, 365, 378, 403, 452, 487, 503, 526, 537, 558, 568, 610, 628, 639, 652, 669, 710, 740, 761, 791, 792, 804, 825, 849, 855, 872, 885, 894, 900, 922, 947, 950, 972, 987, 994, 1021, 1051, 1085, 1095, 1102, 1124, 1141, 1166, 1169, 1180, 1215, 1220, 1234, 1258, 1274, 1286, 1300, 1319, 1326, 1335, 1342, 1348, 1355, 1376, 1378, 1389, 1406, 1431, 1433, 1457, 1486, 1490, 1494, 1504, 1507, 1513, 1518, 1545, 1608, 1623, 1640, 1803, 3003, 3019, 3047, 3080, 3083, 3090, 3092, 3099, 3108, 3166, 3168, 3186, 3235, 3273, 3540, 3753
Zero-point energy: 193.4 kcal/mol
Entropy at 298.15 K (vibrations below 60 cm^-1 counted as 60): 591.8 J/(mol K)
Rotational constants (GHz): 0.377, 0.227, 0.213

### C[C@@H](c1ccncc1)[C@@H](c1nc[nH]n1)[C@@]12CCCS[C@@H]1SCC2, C17H22N4S2

Vibrational wavenumbers, cm⁻¹: 28, 41, 53, 67, 77, 94, 104, 131, 140, 165, 176, 198, 219, 238, 248, 271, 282, 303, 340, 345, 366, 379, 388, 399, 416, 480, 504, 552, 558, 571, 588, 629, 677, 681, 683, 712, 720, 762, 769, 788, 807, 812, 830, 840, 852, 872, 873, 888, 906, 930, 943, 976, 980, 989, 995, 1000, 1005, 1008, 1011, 1042, 1056, 1071, 1086, 1090, 1097, 1107, 1109, 1117, 1152, 1163, 1174, 1187, 1212, 1221, 1228, 1241, 1254, 1261, 1276, 1283, 1292, 1292, 1321, 1326, 1331, 1339, 1357, 1364, 1367, 1385, 1389, 1401, 1412, 1447, 1467, 1484, 1485, 1488, 1493, 1495, 1496, 1509, 1512, 1531, 1558, 1608, 1646, 3031, 3039, 3046, 3047, 3051, 3059, 3068, 3073, 3081, 3090, 3104, 3111, 3117, 3125, 3126, 3129, 3166, 3169, 3184, 3188, 3268, 3676
Zero-point energy: 235.6 kcal/mol
Entropy at 298.15 K (vibrations below 60 cm^-1 counted as 60): 615.1 J/(mol K)
Rotational constants (GHz): 0.304, 0.205, 0.164